Computed conformers (gas phase, atoms numbered as in the SMILES, hydrogens last, ±0.4 kJ/mol)

CN(C)[C@]12[C@H](COc3ccns3)CN[C@H]1CNC[C@H]2C(N)=O:

{"conformer": "1", "shape": "C1-N2-C4-C5 -73°; C4-C5-C6-O7 -66°; C5-C6-O7-C8 176°; C6-O7-C8-C9 3°; C18-C19-C20-N21 31°; N2 on C4 axial; C5 on C4 equatorial; N14 on C15 axial; C20 on C19 axial; hydrogen bond N21-H···N17 2.07 Å", "relative_energy_kj_per_mol": 0.00}
{"conformer": "2", "shape": "C1-N2-C4-C5 -73°; C4-C5-C6-O7 -66°; C5-C6-O7-C8 175°; C6-O7-C8-C9 179°; C18-C19-C20-N21 31°; N2 on C4 axial; C5 on C4 equatorial; N14 on C15 axial; C20 on C19 axial; hydrogen bond N21-H···N17 2.06 Å", "relative_energy_kj_per_mol": 0.87}
{"conformer": "3", "shape": "C1-N2-C4-C5 156°; C4-C5-C6-O7 -173°; C5-C6-O7-C8 -83°; C6-O7-C8-C9 173°; C18-C19-C20-N21 31°; N2 on C4 axial; C5 on C4 equatorial; N14 on C15 axial; C20 on C19 axial; hydrogen bond N21-H···N17 2.07 Å", "relative_energy_kj_per_mol": 4.52}
{"conformer": "4", "shape": "C1-N2-C4-C5 86°; C4-C5-C6-O7 180°; C5-C6-O7-C8 180°; C6-O7-C8-C9 0°; C18-C19-C20-N21 28°; N2 on C4 axial; C5 on C4 equatorial; N14 on C15 axial; C20 on C19 axial; hydrogen bond N21-H···N17 2.10 Å", "relative_energy_kj_per_mol": 6.20}
{"conformer": "5", "shape": "C1-N2-C4-C5 -69°; C4-C5-C6-O7 -179°; C5-C6-O7-C8 -79°; C6-O7-C8-C9 93°; C18-C19-C20-N21 30°; N2 on C4 axial; C5 on C4 equatorial; N14 on C15 axial; C20 on C19 axial; hydrogen bond N21-H···N17 2.06 Å", "relative_energy_kj_per_mol": 12.18}

CN(C)[C@]12[C@H](COc3ccns3)CN[C@H]1CNC[C@@H]2C(N)=O:

{"conformer": "1", "shape": "C1-N2-C4-C5 -85°; C4-C5-C6-O7 66°; C5-C6-O7-C8 72°; C6-O7-C8-C9 -168°; C18-C19-C20-N21 -50°; N2 on C4 equatorial; C5 on C4 axial; N14 on C15 equatorial; C20 on C19 axial; hydrogen bond N21-H···N17 1.98 Å", "relative_energy_kj_per_mol": 0.00}
{"conformer": "2", "shape": "C1-N2-C4-C5 -85°; C4-C5-C6-O7 71°; C5-C6-O7-C8 178°; C6-O7-C8-C9 0°; C18-C19-C20-N21 -48°; N2 on C4 equatorial; C5 on C4 axial; N14 on C15 equatorial; C20 on C19 axial; hydrogen bond N21-H···N17 1.99 Å", "relative_energy_kj_per_mol": 0.93}
{"conformer": "3", "shape": "C1-N2-C4-C5 -83°; C4-C5-C6-O7 179°; C5-C6-O7-C8 -77°; C6-O7-C8-C9 165°; C18-C19-C20-N21 -49°; N2 on C4 equatorial; C5 on C4 axial; N14 on C15 equatorial; C20 on C19 axial; hydrogen bond N21-H···N17 1.99 Å", "relative_energy_kj_per_mol": 5.33}
{"conformer": "4", "shape": "C1-N2-C4-C5 138°; C4-C5-C6-O7 178°; C5-C6-O7-C8 178°; C6-O7-C8-C9 -1°; C18-C19-C20-N21 -53°; N2 on C4 equatorial; C5 on C4 axial; N14 on C15 equatorial; C20 on C19 axial; hydrogen bond N21-H···N17 2.02 Å", "relative_energy_kj_per_mol": 11.72}
{"conformer": "5", "shape": "C1-N2-C4-C5 133°; C4-C5-C6-O7 67°; C5-C6-O7-C8 74°; C6-O7-C8-C9 -171°; C18-C19-C20-N21 83°; N2 on C4 equatorial; C5 on C4 axial; N14 on C15 equatorial; C20 on C19 axial", "relative_energy_kj_per_mol": 16.15}

CN(C)[C@]12[C@H](COc3ccns3)CN[C@@H]1CNC[C@H]2C(N)=O:

{"conformer": "1", "shape": "C1-N2-C4-C5 122°; C4-C5-C6-O7 69°; C5-C6-O7-C8 -175°; C6-O7-C8-C9 179°; C18-C19-C20-N21 -148°; N2 on C4 axial; C5 on C4 equatorial; N14 on C15 equatorial; C20 on C19 axial; hydrogen bond N17-H···O22 2.22 Å", "relative_energy_kj_per_mol": 0.00}
{"conformer": "2", "shape": "C1-N2-C4-C5 -81°; C4-C5-C6-O7 62°; C5-C6-O7-C8 -176°; C6-O7-C8-C9 -179°; C18-C19-C20-N21 17°; N2 on C4 axial; C5 on C4 equatorial; N14 on C15 equatorial; C20 on C19 axial; hydrogen bond N21-H···N17 2.04 Å", "relative_energy_kj_per_mol": 2.26}
{"conformer": "3", "shape": "C1-N2-C4-C5 -83°; C4-C5-C6-O7 63°; C5-C6-O7-C8 85°; C6-O7-C8-C9 1°; C18-C19-C20-N21 18°; N2 on C4 axial; C5 on C4 equatorial; N14 on C15 equatorial; C20 on C19 axial; hydrogen bond N21-H···N17 2.05 Å", "relative_energy_kj_per_mol": 5.22}
{"conformer": "4", "shape": "C1-N2-C4-C5 -81°; C4-C5-C6-O7 -75°; C5-C6-O7-C8 -96°; C6-O7-C8-C9 172°; C18-C19-C20-N21 21°; N2 on C4 axial; C5 on C4 equatorial; N14 on C15 equatorial; C20 on C19 axial; hydrogen bond N21-H···N17 2.08 Å", "relative_energy_kj_per_mol": 5.50}
{"conformer": "5", "shape": "C1-N2-C4-C5 -92°; C4-C5-C6-O7 -75°; C5-C6-O7-C8 173°; C6-O7-C8-C9 1°; C18-C19-C20-N21 24°; N2 on C4 axial; C5 on C4 equatorial; N14 on C15 equatorial; C20 on C19 axial; hydrogen bond N21-H···N17 2.05 Å", "relative_energy_kj_per_mol": 10.82}